Acidities of CP(C)COP(=O)(O)O (computed, gas phase, 298.15 K, machine-learned potential, ±0.5 kcal/mol):

ion formed: atom | deprotonation enthalpy (kcal/mol)
CP(C)COP(=O)([O-])O: O | 325.1